**Conformers (computed, isolated molecules, atoms numbered as in the SMILES, hydrogens last, ±0.1 kcal/mol)**

**CCOc1ccc(N(C)CN)c2ccccc12**

conformer	shape	relative energy (kcal/mol)
1	C1-C2-O3-C4 -179°; C2-O3-C4-C5 -2°; C6-C7-N8-C9 -26°; C7-N8-C10-N11 -67°; N8-C10-N11-H30 58°	0.00
2	C1-C2-O3-C4 -178°; C2-O3-C4-C5 -3°; C6-C7-N8-C9 -22°; C7-N8-C10-N11 159°; N8-C10-N11-H30 -52°	0.94
3	C1-C2-O3-C4 -79°; C2-O3-C4-C5 -3°; C6-C7-N8-C9 -26°; C7-N8-C10-N11 -67°; N8-C10-N11-H30 -62°	1.32
4	C1-C2-O3-C4 179°; C2-O3-C4-C5 2°; C6-C7-N8-C9 -102°; C7-N8-C10-N11 -78°; N8-C10-N11-H30 -81°	3.09
5	C1-C2-O3-C4 -179°; C2-O3-C4-C5 -67°; C6-C7-N8-C9 -100°; C7-N8-C10-N11 62°; N8-C10-N11-H30 53°	3.64

**N#CCSSCS**

conformer	shape	relative energy (kcal/mol)
1	C2-C3-S4-S5 59°; C3-S4-S5-C6 -93°; S4-S5-C6-S7 176°; S5-C6-S7-H12 -73°	0.00
2	C2-C3-S4-S5 -65°; C3-S4-S5-C6 90°; S4-S5-C6-S7 60°; S5-C6-S7-H12 -71°	0.41
3	C2-C3-S4-S5 -63°; C3-S4-S5-C6 92°; S4-S5-C6-S7 64°; S5-C6-S7-H12 64°	0.71
4	C2-C3-S4-S5 176°; C3-S4-S5-C6 -96°; S4-S5-C6-S7 58°; S5-C6-S7-H12 -76°	1.61